Relaxed molecules, calculated positions (pm). Atoms in the order of the SMILES, hydrogens last

C1: at (-102.1, -223.1, 353.2)
P2: at (19.5, -86.9, 331.9)
C3: at (-93.4, 57.3, 328.8)
C4: at (54.7, -108.7, 156.6)
C5: at (46.1, -15.5, 60.9)
C6: at (88.1, -46.7, -77.4)
O7: at (131.2, -152.7, -115.8)
O8: at (71.6, 60.2, -157.5)
C9: at (108.6, 39.6, -294.8)
C10: at (75.2, 167.1, -368.9)
N11: at (-65.6, 203.7, -370.1)
H12: at (-184.5, -215.7, 282.2)
H13: at (-51.9, -318.8, 340.0)
H14: at (-141.6, -219.5, 454.6)
H15: at (-172.7, 45.6, 254.8)
H16: at (-138.0, 67.8, 427.7)
H17: at (-37.5, 148.4, 307.9)
H18: at (94.5, -205.5, 127.2)
H19: at (9.2, 84.5, 79.2)
H20: at (52.9, -45.5, -334.0)
H21: at (214.9, 16.3, -299.8)
H22: at (131.5, 249.6, -325.0)
H23: at (109.4, 156.5, -471.9)
H24: at (-99.6, 210.7, -275.0)
H25: at (-120.4, 131.4, -415.0)

Bonds of each atom but hydrogen, with their lengths:
C1: P2 183.8, H12 109.0, H13 108.9, H14 108.9
P2: C1 183.8, C3 183.2, C4 180.1
C3: P2 183.2, H15 109.1, H16 109.0, H17 108.9
C4: P2 180.1, C5 133.9, H18 108.7
C5: C4 133.9, C6 147.9, H19 108.2
C6: C5 147.9, O7 120.7, O8 134.6
O7: C6 120.7
O8: C6 134.6, C9 143.7
C9: O8 143.7, C10 151.2, H20 109.0, H21 108.9
C10: C9 151.2, N11 145.5, H22 109.1, H23 109.0
N11: C10 145.5, H24 101.2, H25 101.2

Double bonds: C4=C5, C6=O7

SMILES: CP(C)/C=C/C(=O)OCCN

C1: at (165.9, 449.1, 10.8)
C2: at (113.2, 330.3, -55.7)
C3: at (69.6, 232.1, -110.1)
C4: at (13.8, 116.3, -178.1)
O5: at (71.4, -2.6, -120.1)
C6: at (27.9, -115.6, -176.7)
O7: at (-39.4, -121.4, -276.2)
C8: at (79.2, -236.3, -105.5)
C9: at (29.9, -281.4, 9.8)
C10: at (-81.0, -212.4, 79.4)
O11: at (-144.7, -120.3, 34.9)
O12: at (-102.5, -266.8, 200.1)
C13: at (-208.5, -205.4, 274.2)
H14: at (88.4, 497.8, 69.6)
H15: at (203.8, 520.5, -62.1)
H16: at (247.5, 422.2, 77.6)
H17: at (35.6, 118.4, -284.6)
H18: at (-94.2, 111.0, -165.4)
H19: at (157.7, -290.7, -156.4)
H20: at (68.5, -371.3, 55.6)
H21: at (-211.6, -257.5, 369.1)
H22: at (-302.7, -216.3, 220.9)
H23: at (-187.9, -99.7, 288.7)

Bonds of each atom but hydrogen, with their lengths:
C1: C2 146.0, H14 108.8, H15 108.9, H16 108.8
C2: C1 146.0, C3 120.4
C3: C2 120.4, C4 145.4
C4: C3 145.4, O5 144.3, H17 108.7, H18 108.9
O5: C4 144.3, C6 133.7
C6: O5 133.7, O7 120.3, C8 149.2
O7: C6 120.3
C8: C6 149.2, C9 133.3, H19 108.2
C9: C8 133.3, C10 148.0, H20 108.0
C10: C9 148.0, O11 120.5, O12 134.1
O11: C10 120.5
O12: C10 134.1, C13 143.2
C13: O12 143.2, H21 108.3, H22 108.8, H23 108.7

Double bonds: C6=O7, C8=C9, C10=O11
Triple bond: C2#C3

SMILES: CC#CCOC(=O)/C=C\C(=O)OC

S1: at (-144.1, 424.9, -253.9)
C2: at (-95.0, 306.1, -133.1)
C3: at (-153.2, 297.4, -7.1)
C4: at (-109.6, 200.9, 83.2)
C5: at (-8.1, 111.6, 50.3)
C6: at (40.6, 8.9, 149.7)
C7: at (54.4, -129.2, 90.8)
C8: at (-58.2, -196.9, 43.5)
C9: at (-46.6, -323.6, -12.0)
C10: at (78.2, -384.6, -21.6)
C11: at (190.8, -318.1, 24.8)
C12: at (178.7, -191.0, 80.8)
C13: at (49.0, 120.9, -76.7)
C14: at (6.7, 216.8, -167.5)
H15: at (-235.3, 486.5, -178.0)
H16: at (-232.6, 365.3, 21.0)
H17: at (-155.9, 195.5, 181.0)
H18: at (137.3, 40.1, 189.9)
H19: at (-28.7, 6.1, 234.0)
H20: at (-155.3, -149.3, 49.8)
H21: at (-134.7, -374.8, -48.0)
H22: at (87.4, -483.1, -65.1)
H23: at (288.1, -364.5, 17.7)
H24: at (266.8, -139.5, 117.1)
H25: at (126.9, 51.4, -105.3)
H26: at (52.4, 222.4, -265.4)

Bonds of each atom but hydrogen, with their lengths:
S1: C2 176.4, H15 133.7
C2: S1 176.4, C3 139.1, C14 139.6
C3: C2 139.1, C4 139.2, H16 108.2
C4: C3 139.2, C5 139.1, H17 108.3
C5: C4 139.1, C6 151.0, C13 139.6
C6: C5 151.0, C7 150.8, H18 109.3, H19 109.2
C7: C6 150.8, C8 139.6, C12 139.2
C8: C7 139.6, C9 138.8, H20 108.3
C9: C8 138.8, C10 139.2, H21 108.1
C10: C9 139.2, C11 138.8, H22 108.1
C11: C10 138.8, C12 139.4, H23 108.0
C12: C7 139.2, C11 139.4, H24 108.3
C13: C5 139.6, C14 138.7, H25 108.2
C14: C2 139.6, C13 138.7, H26 108.2

Aromatic bonds: C2:C3, C2:C14, C3:C4, C4:C5, C5:C13, C7:C8, C7:C12, C8:C9, C9:C10, C10:C11, C11:C12, C13:C14

SMILES: Sc1ccc(Cc2ccccc2)cc1